Calculated conformers (gas phase, atoms numbered as in the SMILES, hydrogens last, from a machine-learned potential, ±0.4 kJ/mol)

C=C(F)CO/C=C/c1cccs1:

| conformer | shape | ΔE (kJ/mol) |
| --- | --- | --- |
| 1 | C1-C2-C4-O5 -5°; C2-C4-O5-C6 -82°; C4-O5-C6-C7 7°; C6-C7-C8-C9 -179° | 0.0 |
| 2 | C1-C2-C4-O5 115°; C2-C4-O5-C6 179°; C4-O5-C6-C7 1°; C6-C7-C8-C9 177° | 0.4 |
| 3 | C1-C2-C4-O5 -1°; C2-C4-O5-C6 -79°; C4-O5-C6-C7 -178°; C6-C7-C8-C9 -170° | 1.7 |
| 4 | C1-C2-C4-O5 0°; C2-C4-O5-C6 -180°; C4-O5-C6-C7 0°; C6-C7-C8-C9 0° | 2.2 |
| 5 | C1-C2-C4-O5 116°; C2-C4-O5-C6 178°; C4-O5-C6-C7 1°; C6-C7-C8-C9 0° | 4.5 |

C=C(F)CO/C=C\c1cccs1:

| conformer | shape | ΔE (kJ/mol) |
| --- | --- | --- |
| 1 | C1-C2-C4-O5 -1°; C2-C4-O5-C6 173°; C4-O5-C6-C7 165°; C6-C7-C8-C9 -179° | 0.0 |
| 2 | C1-C2-C4-O5 -2°; C2-C4-O5-C6 -80°; C4-O5-C6-C7 163°; C6-C7-C8-C9 4° | 0.4 |
| 3 | C1-C2-C4-O5 -121°; C2-C4-O5-C6 70°; C4-O5-C6-C7 -178°; C6-C7-C8-C9 0° | 4.6 |
| 4 | C1-C2-C4-O5 -6°; C2-C4-O5-C6 168°; C4-O5-C6-C7 165°; C6-C7-C8-C9 1° | 4.7 |
| 5 | C1-C2-C4-O5 114°; C2-C4-O5-C6 86°; C4-O5-C6-C7 -178°; C6-C7-C8-C9 1° | 5.6 |

C#Cc1cccc(/C(C=O)=N/c2nnn[nH]2)c1:

| conformer | shape | ΔE (kJ/mol) |
| --- | --- | --- |
| 1 | C6-C7-C8-C9 -9°; C7-C8-C9-O10 -43°; C8-N11-C12-N13 -24° | 0.0 |
| 2 | C6-C7-C8-C9 1°; C7-C8-C9-O10 52°; C8-N11-C12-N13 16° | 0.2 |
| 3 | C6-C7-C8-C9 -173°; C7-C8-C9-O10 46°; C8-N11-C12-N13 22° | 0.8 |

C#C[C@]1(C(C)C)CCCCS1:

| conformer | shape | ΔE (kJ/mol) |
| --- | --- | --- |
| 1 | C2-C3-C4-C5 58°; C2 on C3 axial; C4 on C3 equatorial | 0.0 |
| 2 | C2-C3-C4-C5 -175°; C2 on C3 axial; C4 on C3 equatorial | 2.7 |
| 3 | C2-C3-C4-C5 -172° | 21.8 |
| 4 | C2-C3-C4-C5 -68° | 22.3 |
| 5 | C2-C3-C4-C5 -63° | 25.0 |

O/C(F)=C(/n1nnc(Cl)n1)C(F)(F)F:

| conformer | shape | ΔE (kJ/mol) |
| --- | --- | --- |
| 1 | H15-O1-C2-F3 3°; C2-C4-N5-N6 -80°; C2-C4-C11-F12 -78° | 0.0 |
| 2 | H15-O1-C2-F3 1°; C2-C4-N5-N6 86°; C2-C4-C11-F12 -76° | 0.3 |
| 3 | H15-O1-C2-F3 180°; C2-C4-N5-N6 -179°; C2-C4-C11-F12 -119° | 8.1 |

NCC#CCCN:

| conformer | shape | ΔE (kJ/mol) |
| --- | --- | --- |
| 1 | H8-N1-C2-C3 -58°; C4-C5-C6-N7 -63°; C5-C6-N7-H16 62° | 0.0 |
| 2 | H8-N1-C2-C3 -59°; C4-C5-C6-N7 60°; C5-C6-N7-H16 -55° | 0.0 |
| 3 | H8-N1-C2-C3 -57°; C4-C5-C6-N7 64°; C5-C6-N7-H16 -180° | 0.2 |
| 4 | H8-N1-C2-C3 -58°; C4-C5-C6-N7 -179°; C5-C6-N7-H16 174° | 2.9 |
| 5 | H8-N1-C2-C3 -58°; C4-C5-C6-N7 180°; C5-C6-N7-H16 70° | 3.1 |